A relaxed molecule, calculated positions (Å). Atoms in the order of the SMILES, hydrogens last

atom x y z
O1 0.940 1.659 -1.434
N2 1.413 2.086 -0.195
C3 1.547 1.116 0.623
C4 2.123 1.408 1.960
Cl5 0.909 1.116 3.238
O6 1.311 -0.194 0.379
C7 0.073 -0.597 -0.100
C8 -1.093 0.092 0.198
C9 -2.303 -0.412 -0.267
C10 -2.344 -1.587 -1.007
C11 -1.162 -2.266 -1.285
C12 0.055 -1.772 -0.832
H13 0.903 2.479 -1.932
H14 2.432 2.444 2.017
H15 2.957 0.741 2.164
H16 -1.055 1.002 0.778
H17 -3.216 0.121 -0.043
H18 -3.288 -1.973 -1.363
H19 -1.184 -3.181 -1.859
H20 0.985 -2.279 -1.042

Bonds of each atom but hydrogen, with their lengths:
O1: N2 1.393, H13 0.960
N2: O1 1.393, C3 1.276
C3: N2 1.276, C4 1.485, O6 1.353
C4: C3 1.485, Cl5 1.787, H14 1.083, H15 1.087
Cl5: C4 1.787
O6: C3 1.353, C7 1.387
C7: O6 1.387, C8 1.387, C12 1.384
C8: C7 1.387, C9 1.391, H16 1.080
C9: C8 1.391, C10 1.389, H17 1.081
C10: C9 1.389, C11 1.391, H18 1.080
C11: C10 1.391, C12 1.389, H19 1.080
C12: C7 1.384, C11 1.389, H20 1.080

Double bond: N2=C3
Aromatic bonds: C7:C8, C7:C12, C8:C9, C9:C10, C10:C11, C11:C12

N2=C3 Z: O1 and O6 on the same side

SMILES: O/N=C(/CCl)Oc1ccccc1